Bond lengths and angles, calculated (isolated molecules, atoms numbered as in the SMILES, hydrogens last):

CCc1c[nH]cc1Oc1cc(/C=N\O)ccc1[N+](=O)[O-]

bond: length (Å)
C1-C2: 1.528
C2-C3: 1.495
C3:C4: 1.375
C4:N5: 1.370
N5:C6: 1.368
C6:C7: 1.370
C7-O8: 1.380
O8-C9: 1.354
C9:C10: 1.392
C10:C11: 1.398
C11-C12: 1.468
C12=N13: 1.281
N13-O14: 1.395
C11:C15: 1.401
C15:C16: 1.383
C16:C17: 1.385
C17-N18: 1.462
N18=O19: 1.220
N18-O20: 1.225
C7:C3: 1.422
C17:C9: 1.397

angle: value (degrees)
C1-C2-C3: 112.6
C2-C3-C4: 127.9
C2-C3-C7: 126.9
C4-C3-C7: 105.2
C3-C4-N5: 108.9
C4-N5-C6: 110.0
N5-C6-C7: 106.3
C6-C7-O8: 124.4
C6-C7-C3: 109.7
O8-C7-C3: 125.8
C7-O8-C9: 117.6
O8-C9-C10: 123.4
O8-C9-C17: 117.8
C10-C9-C17: 118.8

CC(C)[C@]1(Nc2ccnnn2)c2[nH]cnc2C[C@H]1OB(O)O

bond: length (Å)
C1-C2: 1.525
C2-C3: 1.525
C2-C4: 1.547
C4-N5: 1.462
N5-C6: 1.345
C6:C7: 1.405
C7:C8: 1.364
C8:N9: 1.352
N9:N10: 1.306
N10:N11: 1.329
C4-C12: 1.492
C12:N13: 1.367
N13:C14: 1.366
C14:N15: 1.320
N15:C16: 1.370
C16-C17: 1.489
C17-C18: 1.551
C18-O19: 1.418
O19-B20: 1.379
B20-O21: 1.359
B20-O22: 1.360
C18-C4: 1.579
N11:C6: 1.345
C16:C12: 1.356

angle: value (degrees)
C1-C2-C3: 110.6
C1-C2-C4: 111.8
C3-C2-C4: 112.7
C2-C4-N5: 110.3
C2-C4-C12: 115.1
C2-C4-C18: 112.3
N5-C4-C12: 112.1
N5-C4-C18: 107.7
C12-C4-C18: 98.6
C4-N5-C6: 125.2
N5-C6-C7: 121.8
N5-C6-N11: 118.2
C7-C6-N11: 120.0
C6-C7-C8: 115.6

CC(C)[C@]1(Nc2ccnnn2)c2[nH]cnc2C[C@@H]1OB(O)O

bond: length (Å)
C1-C2: 1.525
C2-C3: 1.525
C2-C4: 1.549
C4-N5: 1.470
N5-C6: 1.346
C6:C7: 1.407
C7:C8: 1.363
C8:N9: 1.353
N9:N10: 1.305
N10:N11: 1.329
C4-C12: 1.494
C12:N13: 1.369
N13:C14: 1.362
C14:N15: 1.321
N15:C16: 1.369
C16-C17: 1.488
C17-C18: 1.542
C18-O19: 1.421
O19-B20: 1.357
B20-O21: 1.374
B20-O22: 1.362
C18-C4: 1.589
N11:C6: 1.343
C16:C12: 1.360

angle: value (degrees)
C1-C2-C3: 109.5
C1-C2-C4: 112.5
C3-C2-C4: 112.6
C2-C4-N5: 109.9
C2-C4-C12: 114.2
C2-C4-C18: 112.5
N5-C4-C12: 115.9
N5-C4-C18: 105.9
C12-C4-C18: 97.6
C4-N5-C6: 129.4
N5-C6-C7: 120.5
N5-C6-N11: 119.9
C7-C6-N11: 119.6
C6-C7-C8: 115.8

OC(O)(Cl)CC1CC1

bond: length (Å)
O1-C2: 1.378
C2-O3: 1.361
C2-Cl4: 1.857
C2-C5: 1.516
C5-C6: 1.503
C6-C7: 1.511
C7-C8: 1.503
C8-C6: 1.499

angle: value (degrees)
O1-C2-O3: 108.8
O1-C2-Cl4: 107.6
O1-C2-C5: 114.2
O3-C2-Cl4: 109.0
O3-C2-C5: 109.2
Cl4-C2-C5: 108.0
C2-C5-C6: 113.6
C5-C6-C7: 119.6
C5-C6-C8: 118.9
C7-C6-C8: 59.9
C6-C7-C8: 59.6
C7-C8-C6: 60.5

NCc1cc(B(O)O)ccn1

bond: length (Å)
N1-C2: 1.458
C2-C3: 1.510
C3:C4: 1.392
C4:C5: 1.396
C5-B6: 1.564
B6-O7: 1.364
B6-O8: 1.364
C5:C9: 1.395
C9:C10: 1.390
C10:N11: 1.333
N11:C3: 1.340

angle: value (degrees)
N1-C2-C3: 114.8
C2-C3-C4: 122.1
C2-C3-N11: 115.6
C4-C3-N11: 122.3
C3-C4-C5: 120.1
C4-C5-B6: 121.5
C4-C5-C9: 117.0
B6-C5-C9: 121.5
C5-B6-O7: 117.7
C5-B6-O8: 117.7
O7-B6-O8: 124.6
C5-C9-C10: 119.2
C9-C10-N11: 123.6
C10-N11-C3: 117.8

Cc1nc(NC(=O)N(O/C=N/O)c2nnnn2C(=O)P(C)C)co1

bond: length (Å)
C1-C2: 1.480
C2:N3: 1.295
N3:C4: 1.382
C4-N5: 1.387
N5-C6: 1.349
C6=O7: 1.210
C6-N8: 1.417
N8-O9: 1.396
O9-C10: 1.377
C10=N11: 1.260
N11-O12: 1.397
N8-C13: 1.381
C13:N14: 1.308
N14:N15: 1.366
N15:N16: 1.280
N16:N17: 1.361
N17-C18: 1.446
C18=O19: 1.199
C18-P20: 1.847
P20-C21: 1.838
P20-C22: 1.832
C4:C23: 1.351
C23:O24: 1.376
O24:C2: 1.347
N17:C13: 1.351

angle: value (degrees)
C1-C2-N3: 128.0
C1-C2-O24: 117.9
N3-C2-O24: 114.1
C2-N3-C4: 104.0
N3-C4-N5: 118.1
N3-C4-C23: 110.3
N5-C4-C23: 131.6
C4-N5-C6: 122.5
N5-C6-O7: 125.6
N5-C6-N8: 112.8
O7-C6-N8: 121.5
C6-N8-O9: 117.4
C6-N8-C13: 120.7
O9-N8-C13: 113.5